Reaction enthalpies from bond strengths (calculated, isolated molecules, 298.15 K, bond dissociation enthalpies in kJ/mol, ±2 kJ/mol)

CCCC(CN)CO + hydrogen fluoride (F) -> CCF + CC(CN)CO; broken C-C in CCCC(CN)CO 368, F-H in hydrogen fluoride (F) 570; formed C-F in CCF 473, C-H in CC(CN)CO 425; ΔH 938 - 898 = 40 kJ/mol